## Conformers (calculated, isolated molecules, atoms numbered as in the SMILES, hydrogens last, from a machine-learned potential, ±0.4 kJ/mol)

### CN[C@H]1N[C@H](N(N)C(C)=O)[C@H](OC(F)(F)F)[C@@H](C(C)(C)C)[C@@H]1C

conformer: shape | relative energy (kJ/mol)
1: C1-N2-C3-N4 75°; N4-C5-N6-N7 -33°; C5-N6-N7-H31 50°; C5-N6-C8-C9 180°; C5-C11-O12-C13 129° | 0.0
2: C1-N2-C3-N4 -55°; N4-C5-N6-N7 -33°; C5-N6-N7-H31 -65°; C5-N6-C8-C9 -180°; C5-C11-O12-C13 129° | 9.5
3: C1-N2-C3-N4 163°; N4-C5-N6-N7 -29°; C5-N6-N7-H31 59°; C5-N6-C8-C9 177°; C5-C11-O12-C13 131°; N2 on C3 axial; N6 on C5 equatorial; O12 on C11 axial; C18 on C17 axial; C23 on C22 axial | 9.9
4: C1-N2-C3-N4 -65°; N4-C5-N6-N7 -33°; C5-N6-N7-H31 -65°; C5-N6-C8-C9 179°; C5-C11-O12-C13 130° | 10.2
5: C1-N2-C3-N4 58°; N4-C5-N6-N7 -32°; C5-N6-N7-H31 68°; C5-N6-C8-C9 176°; C5-C11-O12-C13 136° | 33.2

### CN[C@H]1N[C@H](OC(F)(F)F)C[C@@H]1Cl

1: C1-N2-C3-N4 179°; N4-C5-O6-C7 148°; C5-O6-C7-F8 177° | 0.0
2: C1-N2-C3-N4 73°; N4-C5-O6-C7 147°; C5-O6-C7-F8 -64° | 1.6
3: C1-N2-C3-N4 -49°; N4-C5-O6-C7 147°; C5-O6-C7-F8 177° | 5.4
4: C1-N2-C3-N4 78°; N4-C5-O6-C7 151°; C5-O6-C7-F8 -64° | 7.2

### CN[C@H]1N[C@@H](OC(F)(F)F)C[C@H]1Cl

1: C1-N2-C3-N4 162°; N4-C5-O6-C7 -149°; C5-O6-C7-F8 -56° | 0.0
2: C1-N2-C3-N4 60°; N4-C5-O6-C7 -150°; C5-O6-C7-F8 -55° | 3.0
3: C1-N2-C3-N4 -66°; N4-C5-O6-C7 -152°; C5-O6-C7-F8 -175° | 8.2
4: C1-N2-C3-N4 59°; N4-C5-O6-C7 -88°; C5-O6-C7-F8 -67° | 8.5
5: C1-N2-C3-N4 147°; N4-C5-O6-C7 -90°; C5-O6-C7-F8 173° | 9.1

### CN[C@H]1N[C@H](OC)OC[C@H]1S(N)(=O)=O

1: C1-N2-C3-N4 170°; N4-C5-O6-C7 173°; C9-C10-S11-N12 60°; C10-S11-N12-H28 53°; N2 on C3 equatorial; O6 on C5 axial; S11 on C10 axial; hydrogen bond N2-H···O13 2.19 Å | 0.0
2: C1-N2-C3-N4 158°; N4-C5-O6-C7 174°; C9-C10-S11-N12 -164°; C10-S11-N12-H28 150°; N2 on C3 equatorial; O6 on C5 axial; S11 on C10 axial; hydrogen bond N4-H···O14 2.14 Å | 6.7
3: C1-N2-C3-N4 66°; N4-C5-O6-C7 174°; C9-C10-S11-N12 -165°; C10-S11-N12-H28 -93°; N2 on C3 equatorial; O6 on C5 axial; S11 on C10 axial; hydrogen bond N4-H···O13 2.18 Å | 11.5
4: C1-N2-C3-N4 71°; N4-C5-O6-C7 169°; C9-C10-S11-N12 61°; C10-S11-N12-H28 -83°; hydrogen bond N12-H···N2 2.13 Å | 12.7
5: C1-N2-C3-N4 165°; N4-C5-O6-C7 67°; C9-C10-S11-N12 93°; C10-S11-N12-H28 93°; N2 on C3 equatorial; O6 on C5 axial; S11 on C10 axial | 16.7

### CN[C@H]1N[C@H](OC)OC[C@@H]1S(N)(=O)=O

1: C1-N2-C3-N4 74°; N4-C5-O6-C7 175°; C9-C10-S11-N12 59°; C10-S11-N12-H28 -120°; N2 on C3 equatorial; O6 on C5 axial; S11 on C10 equatorial; hydrogen bond N2-H···O13 2.13 Å | 0.0
2: C1-N2-C3-N4 76°; N4-C5-O6-C7 175°; C9-C10-S11-N12 168°; C10-S11-N12-H28 133°; N2 on C3 equatorial; O6 on C5 axial; S11 on C10 equatorial | 5.0
3: C1-N2-C3-N4 -54°; N4-C5-O6-C7 67°; C9-C10-S11-N12 165°; C10-S11-N12-H28 81°; N2 on C3 equatorial; O6 on C5 axial; S11 on C10 equatorial | 7.1
4: C1-N2-C3-N4 58°; N4-C5-O6-C7 168°; C9-C10-S11-N12 53°; C10-S11-N12-H28 -121° | 9.5
5: C1-N2-C3-N4 159°; N4-C5-O6-C7 175°; C9-C10-S11-N12 43°; C10-S11-N12-H28 -110°; N2 on C3 axial; O6 on C5 equatorial; S11 on C10 axial | 11.2

### CN[C@H]1N[C@@H](OC)OC[C@@H]1S(N)(=O)=O

1: C1-N2-C3-N4 72°; N4-C5-O6-C7 -169°; C9-C10-S11-N12 -61°; C10-S11-N12-H28 -121°; hydrogen bond N2-H···O13 2.26 Å | 0.0
2: C1-N2-C3-N4 71°; N4-C5-O6-C7 -168°; C9-C10-S11-N12 62°; C10-S11-N12-H28 -125°; hydrogen bond N2-H···O14 2.25 Å | 2.2
3: C1-N2-C3-N4 71°; N4-C5-O6-C7 -173°; C9-C10-S11-N12 162°; C10-S11-N12-H28 -157°; N2 on C3 equatorial; O6 on C5 equatorial; S11 on C10 equatorial | 2.7
4: C1-N2-C3-N4 -69°; N4-C5-O6-C7 64°; C9-C10-S11-N12 61°; C10-S11-N12-H28 -119°; N2 on C3 equatorial; O6 on C5 equatorial; S11 on C10 equatorial | 5.6
5: C1-N2-C3-N4 -69°; N4-C5-O6-C7 -173°; C9-C10-S11-N12 61°; C10-S11-N12-H28 114°; N2 on C3 equatorial; O6 on C5 equatorial; S11 on C10 equatorial | 7.1